# Computed geometry and vibrations (gas phase, Å, at the energy minimum)

## CC(=O)C(=O)/C=C/[C@H](C)O, C7H10O3

20
C7H10O3
H -0.16 0.59 -4.24
H -0.13 -1.16 -4.64
C -0.37 0.42 2.37
H 0.62 0.04 4.24
O 0.68 1.28 -1.74
O -0.98 -1.69 -2.31
C 0.88 0.19 3.20
C 0.08 0.26 -1.45
H 1.39 -0.71 2.84
H -0.84 -1.04 0.05
C -0.03 0.70 0.94
H 1.56 1.04 3.12
H -2.02 -0.57 2.08
C -0.30 -0.72 -2.57
H -0.88 1.31 2.77
H 1.29 -0.33 -3.93
C 0.20 -0.39 -3.94
O -1.19 -0.72 2.54
C -0.32 -0.11 -0.08
H 0.51 1.62 0.74

Harmonic vibrations (cm^-1): 36, 37, 98, 118, 122, 147, 225, 245, 268, 319, 336, 385, 408, 466, 534, 590, 632, 707, 824, 871, 892, 947, 974, 1022, 1038, 1050, 1080, 1092, 1188, 1246, 1283, 1308, 1342, 1376, 1397, 1404, 1420, 1466, 1472, 1492, 1508, 1681, 1736, 1768, 2988, 3051, 3058, 3130, 3136, 3142, 3154, 3174, 3221, 3833
Zero-point energy: 421.3 kJ/mol
Entropy at 298.15 K (vibrations below 60 cm^-1 counted as 60): 443.5 J/(mol K)
Rotational constants (GHz): 3.010, 0.593, 0.520

## CC(=O)C(=O)/C=C\[C@H](O)C(C)(C)C, C10H16O3

29
C10H16O3
C 0.86 0.48 -1.86
H 2.94 0.92 -1.42
H 1.15 1.04 1.28
O 1.20 1.33 0.36
C 0.48 0.36 -0.38
H -0.62 -1.01 4.89
O 0.21 -0.37 2.39
C -1.19 -1.76 4.36
C -1.00 0.51 -0.13
H -0.47 -2.51 4.01
H -1.93 -2.22 5.01
H 2.66 0.25 -3.04
H -2.72 0.26 1.07
H 1.12 2.63 -1.81
H 2.60 -0.80 -1.62
C 0.57 1.89 -2.38
H 0.28 -1.56 -2.30
C 0.09 -0.55 -2.67
C -1.88 -1.14 3.18
C -1.65 0.16 0.99
C -0.98 -0.42 2.16
C 2.36 0.20 -1.99
H 0.89 1.96 -3.43
H -0.99 -0.38 -2.64
H 0.78 -0.65 -0.05
H -0.49 2.13 -2.34
H 0.40 -0.52 -3.71
O -3.08 -1.18 3.01
H -1.60 0.94 -0.92

Harmonic vibrations (cm^-1): 30, 34, 78, 90, 123, 128, 178, 196, 211, 239, 253, 269, 286, 326, 340, 358, 373, 410, 448, 474, 498, 532, 544, 572, 632, 717, 766, 800, 856, 942, 945, 953, 957, 966, 1011, 1026, 1038, 1042, 1070, 1091, 1111, 1208, 1230, 1261, 1285, 1288, 1326, 1353, 1400, 1401, 1404, 1412, 1436, 1453, 1467, 1473, 1486, 1492, 1496, 1511, 1514, 1529, 1653, 1714, 1771, 2993, 3026, 3030, 3036, 3058, 3098, 3102, 3102, 3108, 3129, 3129, 3134, 3170, 3176, 3212, 3761
Zero-point energy: 644.4 kJ/mol
Entropy at 298.15 K (vibrations below 60 cm^-1 counted as 60): 507.1 J/(mol K)
Rotational constants (GHz): 1.813, 0.364, 0.341

## CC(=O)C(=O)/C=C/[C@H](O)C(F)F, C7H8F2O3

20
C7H8F2O3
O -0.87 -2.13 -0.07
H -1.70 -3.11 2.30
C -0.05 -1.76 2.13
C 0.70 1.60 -1.57
H 1.75 3.10 -0.94
C 0.33 -0.09 0.23
F -1.07 1.86 -3.09
C -0.25 -1.38 0.66
H -1.15 2.75 -1.30
H 1.34 1.39 -2.43
C 0.16 0.32 -1.03
H 0.88 0.49 0.95
F 0.10 3.63 -2.57
H -0.50 -3.20 3.63
C -0.43 2.48 -2.07
O 0.55 -1.01 2.87
H -0.40 -0.29 -1.72
H -0.15 -3.88 2.02
O 1.40 2.29 -0.56
C -0.64 -3.07 2.56

Harmonic vibrations (cm^-1): 24, 34, 66, 80, 118, 120, 138, 208, 242, 264, 323, 360, 384, 397, 444, 490, 534, 568, 594, 666, 704, 850, 883, 942, 984, 1028, 1038, 1087, 1090, 1128, 1153, 1177, 1218, 1269, 1297, 1319, 1350, 1384, 1403, 1424, 1439, 1467, 1472, 1690, 1740, 1770, 3007, 3058, 3115, 3130, 3176, 3181, 3237, 3839
Zero-point energy: 383.4 kJ/mol
Entropy at 298.15 K (vibrations below 60 cm^-1 counted as 60): 476.6 J/(mol K)
Rotational constants (GHz): 2.230, 0.364, 0.324

## CC(=O)C(=O)/C=C\[C@H](O)C(F)F, C7H8F2O3

20
C7H8F2O3
C -3.19 1.63 0.76
C 3.18 -1.03 0.00
H 1.07 -2.15 -0.97
C 1.85 -0.30 -0.03
F 3.09 -2.08 0.86
C -2.63 0.38 0.14
H -1.26 -1.61 -0.97
H 1.62 -0.04 1.01
F 3.47 -1.54 -1.22
H -4.26 1.54 0.84
C -1.11 0.35 -0.06
O -0.46 1.34 0.23
O -3.30 -0.56 -0.20
C 0.76 -1.19 -0.57
C -0.55 -0.90 -0.59
H -2.92 2.49 0.15
O 2.07 0.85 -0.80
H -2.74 1.79 1.74
H 1.30 1.42 -0.63
H 4.00 -0.39 0.31

Harmonic vibrations (cm^-1): 28, 36, 81, 89, 126, 130, 175, 196, 243, 278, 330, 381, 436, 447, 508, 533, 559, 586, 624, 712, 737, 789, 841, 941, 950, 1016, 1039, 1071, 1091, 1105, 1137, 1178, 1238, 1260, 1290, 1341, 1373, 1401, 1408, 1449, 1467, 1473, 1476, 1660, 1718, 1773, 3023, 3058, 3128, 3129, 3177, 3181, 3219, 3752
Zero-point energy: 385.1 kJ/mol
Entropy at 298.15 K (vibrations below 60 cm^-1 counted as 60): 466.2 J/(mol K)
Rotational constants (GHz): 2.273, 0.405, 0.378